**Conformers (calculated, isolated molecules, atoms numbered as in the SMILES, hydrogens last, from a machine-learned potential, ±0.4 kJ/mol)**

**C[C@H]1CNC[C@H](/C=N/Cc2c(Br)cc(Br)cc2C(C)(C)C)C1**

| conformer | shape | ΔE (kJ/mol) |
| --- | --- | --- |
| 1 | C5-C6-C7-N8 -9°; C7-N8-C9-C10 123°; N8-C9-C10-C11 -83°; C16-C17-C18-C19 123°; C1 on C2 equatorial; C7 on C6 axial | 0.00 |
| 2 | C5-C6-C7-N8 -3°; C7-N8-C9-C10 0°; N8-C9-C10-C11 81°; C16-C17-C18-C19 110°; C1 on C2 equatorial; C7 on C6 axial | 1.65 |
| 3 | C5-C6-C7-N8 116°; C7-N8-C9-C10 127°; N8-C9-C10-C11 -80°; C16-C17-C18-C19 -113°; C1 on C2 axial; C7 on C6 equatorial | 11.51 |
| 4 | C5-C6-C7-N8 -132°; C7-N8-C9-C10 -146°; N8-C9-C10-C11 -74°; C16-C17-C18-C19 5°; C1 on C2 equatorial; C7 on C6 axial | 12.65 |
| 5 | C5-C6-C7-N8 121°; C7-N8-C9-C10 -126°; N8-C9-C10-C11 81°; C16-C17-C18-C19 -123°; C1 on C2 axial; C7 on C6 equatorial | 13.16 |

**C[C@H]1CNC[C@H](/C=N\Cc2c(Br)cc(Br)cc2C(C)(C)C)C1**

| conformer | shape | ΔE (kJ/mol) |
| --- | --- | --- |
| 1 | C5-C6-C7-N8 142°; C7-N8-C9-C10 69°; N8-C9-C10-C11 -124°; C16-C17-C18-C19 -157°; C1 on C2 equatorial; C7 on C6 axial | 0.00 |
| 2 | C5-C6-C7-N8 137°; C7-N8-C9-C10 164°; N8-C9-C10-C11 -78°; C16-C17-C18-C19 5° | 20.86 |
| 3 | C5-C6-C7-N8 124°; C7-N8-C9-C10 148°; N8-C9-C10-C11 -78°; C16-C17-C18-C19 4° | 22.96 |
| 4 | C5-C6-C7-N8 91°; C7-N8-C9-C10 175°; N8-C9-C10-C11 -77°; C16-C17-C18-C19 -113° | 25.25 |